# Calculated isomers (gas phase, 298.15 K)

## C14H13NO (±0.7 kcal/mol)

isomer: ΔH relative to the lowest isomer listed (kcal/mol)
CC(=O)c1cccc(-c2ccccc2)c1N: 0.0
C=Cc1ccc2cccc(NC(C)=O)c2c1: 5.6
O=CCNc1cccc(-c2ccccc2)c1: 18.8
CC(=O)c1ccc2ccc(C3CC3)nc2c1: 20.9
COc1cccc(/C=C/c2ccncc2)c1: 33.8
CC(=O)/C=C/[C@H]1C[C@H]1c1ccc(C#N)cc1: 45.6
N#Cc1ccc(/C=C/C(=O)CC2CC2)cc1: 48.5
N#Cc1ccc(C2=CCC[C@H]2[C@@H]2CO2)cc1: 51.7

## C14H16NOP (±0.3 kcal/mol)

CP(C)[C@H]1CC[C@@H](c2ccc(C#N)cc2)C1=O: 0.0
CP(C)[C@H]1CC[C@H](c2ccc(C#N)cc2)C1=O: 0.9